Deprotonation enthalpies (computed, gas phase, 298.15 K, machine-learned potential, ±1.8 kJ/mol)

CC(N)C1CC1

ion formed      atom  deprotonation enthalpy (kJ/mol)
CC([NH-])C1CC1  N     1646.5

CC(N)C1CO1

ion formed      atom  deprotonation enthalpy (kJ/mol)
CC([NH-])C1CO1  N     1632.7

CC(N)CC#N

ion formed     atom  deprotonation enthalpy (kJ/mol)
CC(N)[CH-]C#N  C     1552.2
CC([NH-])CC#N  N     1597.4